## Calculated geometry and vibrations (gas phase, Å, at the energy minimum)

### CC(C)n1nc(C(F)(F)F)nc1/C=C\c1nnccc1C=O, C13H12F3N5O

34
CC(C)n1nc(C(F)(F)F)nc1/C=C\c1nnccc1C=O C13H12F3N5O
C -2.77 -0.91 1.38
C -1.37 -0.91 0.79
C -1.19 -1.97 -0.28
N -1.08 0.41 0.24
N -1.76 0.85 -0.84
C -1.33 2.09 -0.96
C -1.80 2.99 -2.06
F -2.69 2.39 -2.84
F -0.78 3.38 -2.83
F -2.36 4.10 -1.56
N -0.43 2.49 -0.04
C -0.29 1.40 0.70
C 0.60 1.30 1.87
C 1.59 0.40 1.99
C 1.96 -0.60 0.98
N 1.99 -1.85 1.45
N 2.29 -2.86 0.64
C 2.57 -2.62 -0.64
C 2.59 -1.34 -1.19
C 2.28 -0.28 -0.35
C 2.37 1.11 -0.89
O 2.50 1.32 -2.07
H -2.98 -1.89 1.82
H -3.50 -0.71 0.61
H -2.87 -0.16 2.16
H -0.64 -1.06 1.58
H -1.92 -1.83 -1.07
H -0.20 -1.93 -0.71
H -1.33 -2.96 0.16
H 0.43 2.02 2.66
H 2.15 0.36 2.92
H 2.80 -3.49 -1.23
H 2.85 -1.16 -2.22
H 2.33 1.93 -0.16

Frequencies (harmonic, cm-1): 13, 23, 29, 65, 74, 81, 99, 114, 120, 133, 156, 211, 219, 226, 245, 261, 271, 277, 334, 350, 381, 399, 416, 429, 459, 482, 512, 535, 564, 583, 610, 634, 660, 682, 718, 764, 772, 782, 790, 804, 854, 878, 909, 918, 944, 967, 990, 1001, 1017, 1024, 1059, 1097, 1119, 1138, 1151, 1169, 1188, 1202, 1214, 1218, 1231, 1234, 1275, 1307, 1350, 1361, 1387, 1400, 1410, 1415, 1424, 1437, 1468, 1472, 1487, 1497, 1504, 1520, 1539, 1563, 1590, 1611, 1701, 1752, 3026, 3047, 3054, 3102, 3130, 3136, 3139, 3144, 3179, 3195, 3200, 3214
Zero-point energy: 6.747 eV
Entropy at 298.15 K (vibrations below 60 cm^-1 counted as 60): 608.4 J/(mol K)
Rotational constants (GHz): 0.466, 0.212, 0.184

### C#CC/C(=N/Cc1ccccc1)OC, C12H13NO

27
C#CC/C(=N/Cc1ccccc1)OC C12H13NO
C -0.07 -2.61 -4.02
C -0.57 -2.41 -2.94
C -1.17 -2.17 -1.63
C -0.97 -0.75 -1.16
N -0.19 -0.53 -0.18
C -0.02 0.86 0.23
C 0.81 0.98 1.48
C 1.69 -0.02 1.88
C 2.48 0.14 3.01
C 2.39 1.31 3.77
C 1.50 2.31 3.38
C 0.72 2.14 2.25
O -1.59 0.27 -1.80
C -2.61 -0.03 -2.75
H 0.38 -2.79 -4.96
H -2.23 -2.41 -1.67
H -0.71 -2.80 -0.89
H 0.46 1.42 -0.58
H -0.99 1.34 0.39
H 1.75 -0.93 1.29
H 3.16 -0.64 3.31
H 3.00 1.43 4.65
H 1.42 3.21 3.97
H 0.03 2.92 1.95
H -2.95 0.93 -3.13
H -2.23 -0.63 -3.57
H -3.45 -0.54 -2.28

Frequencies (harmonic, cm-1): 14, 18, 63, 86, 98, 125, 187, 197, 214, 253, 296, 319, 345, 411, 420, 458, 508, 562, 616, 629, 651, 660, 707, 730, 744, 818, 846, 862, 914, 944, 960, 988, 992, 1006, 1018, 1049, 1073, 1104, 1123, 1171, 1181, 1183, 1195, 1229, 1230, 1257, 1301, 1319, 1348, 1350, 1392, 1468, 1469, 1486, 1488, 1514, 1519, 1534, 1633, 1656, 1741, 2179, 3008, 3045, 3047, 3062, 3128, 3131, 3164, 3164, 3179, 3190, 3203, 3213, 3463
Zero-point energy: 6.004 eV
Entropy at 298.15 K (vibrations below 60 cm^-1 counted as 60): 491.8 J/(mol K)
Rotational constants (GHz): 1.737, 0.289, 0.257